Calculated reaction enthalpies from bond strengths (isolated molecules, 298.15 K, bond dissociation enthalpies in kJ/mol, ±2 kJ/mol):

CC(=N)CCC#N + Cl -> CC(=N)CCl + CC#N; broken C-C in CC(=N)CCC#N 317.3, Cl-H in Cl 431.1; formed C-Cl in CC(=N)CCl 315.2, C-H in CC#N 403.1; ΔH 748.4 - 718.3 = 30.1 kJ/mol

C#CC1CCN(C(C)=O)CC1 + OO -> C#CC1CCN(O)CC1 + CC(=O)O; broken N-C in C#CC1CCN(C(C)=O)CC1 382.1, O-O in OO 209.5; formed N-O in C#CC1CCN(O)CC1 266.1, C-O in CC(=O)O 457.5; ΔH 591.6 - 723.6 = -132.0 kJ/mol